**Enthalpies of isomers (computed, gas phase, 298.15 K)**

**C4H7BrO2S (±0.8 kJ/mol)**

isomer                 ΔH relative to the lowest isomer listed (kJ/mol)
C[S@@](=O)C/C(O)=C\Br  0.0
C[S@@](=O)C/C(O)=C/Br  0.2

**C15H25N3S (±3 kJ/mol)**

isomer                                     ΔH relative to the lowest isomer listed (kJ/mol)
CCc1ncc(N)c(SC)c1CNC1CCCCC1                0.0
c1nc2c([nH]1)SC[C@@H](C[C@H]1CCCCNC1)CCC2  41.0
c1nsnc1CN[C@@H]1CCC[C@@H]2CCCCCC[C@@H]21   44.2
c1nscc1CCC[C@@H]1NCN[C@@H]2CCCCC[C@@H]12   60.2
CN(CS)CC[C@@H]1C[C@@H](N(C)C)Cc2cnccc21    96.4

**C5H8S (±1.2 kJ/mol)**

isomer      ΔH relative to the lowest isomer listed (kJ/mol)
C=C/C=C\SC  0.0
S=CC1CCC1   30.1
CC#CCCS     43.2
CCC#CCS     55.8
CC#CCSC     55.9
C#CCCCS     58.0
C#CCCSC     69.3
C#CCSCC     71.0

**C7H9NO2 (±0.8 kJ/mol)**

isomer             ΔH relative to the lowest isomer listed (kJ/mol)
COC(=O)C/C=C/CC#N  0.0
COC(=O)C/C=C\CC#N  5.8

**C10H13N3S (±1 kJ/mol)**

isomer                            ΔH relative to the lowest isomer listed (kJ/mol)
c1cnc2c(n1)CC[C@@H]1CSCN[C@H]21   0.0
c1cnc2c(n1)CC[C@@H]1CSCN[C@@H]21  1.1

**C3H7NSSi (±0.7 kJ/mol)**

isomer            ΔH relative to the lowest isomer listed (kJ/mol)
[SiH3]/C=C/C=N/S  0.0
[SiH3]/C=C/C=N\S  5.6
[SiH3]/C=C\C=N\S  8.1
[SiH3]/C=C\C=N/S  14.0